## Bonds broken and formed (calculated, gas phase, 298.15 K, bond dissociation enthalpies in kcal/mol, ±0.5 kcal/mol)

O=C(CO)C(O)[N+](=O)[O-] + CCl -> CC(O)[N+](=O)[O-] + O=C(Cl)CO; broken C-C in O=C(CO)C(O)[N+](=O)[O-] 70.5, C-Cl in CCl 83.6; formed C-C in CC(O)[N+](=O)[O-] 80.7, C-Cl in O=C(Cl)CO 84.8; ΔH 154.1 - 165.5 = -11.4 kcal/mol